Binding of pairs of molecules, calculated (gas phase, best geometry found, against the relaxed molecules far apart, from a machine-learned potential, ±0.1 kcal/mol):

pair                        interaction energy (kcal/mol)  closest contact
CP(C)[C@@H](O)Cl with OC=O  -9.4                           O···H 1.85 Å

19
CP(C)[C@@H](O)Cl and OC=O, interaction energy -9.4 kcal/mol
C -0.910 -1.889 1.886
P -0.595 -0.345 0.955
C 1.201 -0.138 1.247
C -0.587 -1.021 -0.781
O -0.301 -0.036 -1.724
Cl 0.509 -2.442 -1.033
H -1.904 -2.266 1.651
H -0.885 -1.657 2.951
H -0.171 -2.657 1.665
H 1.588 0.676 0.635
H 1.757 -1.052 1.043
H 1.336 0.141 2.291
H -1.579 -1.400 -1.013
H 0.530 0.418 -1.498
O -0.933 2.655 -1.892
C 0.306 3.003 -1.591
O 1.208 2.242 -1.327
H -0.995 1.678 -1.854
H 0.425 4.088 -1.611